Bonds broken and formed, computed (isolated molecules, 298.15 K, bond dissociation enthalpies in kJ/mol, ±3 kJ/mol):

COC(=O)CC(C)(C)c1nc(C(N)=O)ncc1C#N + Br -> COC(=O)CBr + CC(C)c1nc(C(N)=O)ncc1C#N; broken C-C in COC(=O)CC(C)(C)c1nc(C(N)=O)ncc1C#N 302.5, Br-H in Br 364.7; formed C-Br in COC(=O)CBr 262.8, C-H in CC(C)c1nc(C(N)=O)ncc1C#N 363.0; ΔH 667.2 - 625.8 = 41.4 kJ/mol